# Calculated tautomers (isolated molecules, 298.15 K, machine-learned potential, ±3 kJ/mol)

{"tautomer_a": "CN(C)c1ccc2nc(Br)[nH]c2c1", "tautomer_b": "CN(C)c1ccc2[nH]c(Br)nc2c1", "delta_h_a_to_b_kj_per_mol": 1.0, "delta_g_a_to_b_kj_per_mol": 1.5}
{"tautomer_a": "O=C(O)C1CCCC1Cc1ccccc1", "tautomer_b": "OC(O)=C1CCCC1Cc1ccccc1", "delta_h_a_to_b_kj_per_mol": 92.8, "delta_g_a_to_b_kj_per_mol": 93.4}